Computed interaction energies (gas phase, molecules kept rigid in the shapes that they have in contact, zero with the same shapes far apart, ±0.4 kJ/mol):

**NC=O and O=C=O, O···C**

distance (Å),interaction energy (kJ/mol)
2.39,-7
2.59,-18
2.79,-20
2.99,-19
3.19,-16
3.49,-12
3.79,-9
4.29,-5
4.79,-3
5.79,-1
6.79,-1
8.79,0

**N/N=C/C(N)=O and O=c1cc[nH]c(=O)[nH]1, O···H**

distance (Å),interaction energy (kJ/mol)
1.34,-26
1.54,-69
1.74,-78
1.94,-73
2.14,-64
2.44,-49
2.74,-36
3.24,-23
3.74,-15
4.74,-7
5.74,-4
7.74,-2

**c1cc[nH+]cc1 and CCl, H···Cl**

distance (Å),interaction energy (kJ/mol)
1.79,-24
1.99,-41
2.19,-45
2.39,-43
2.59,-39
2.89,-31
3.19,-25
3.69,-18
4.19,-13
5.19,-8
6.19,-5
8.19,-3

**C[C@@H](Br)CF and ClC(Cl)Cl, C···Cl**

distance (Å),interaction energy (kJ/mol)
3.32,-7
3.52,-17
3.72,-20
3.92,-18
4.12,-16
4.42,-12
4.72,-9
5.22,-5
5.72,-3
6.72,-1
7.72,-1
9.72,0

**C[C@@H](O)[S@@](C)=O and ClC(Cl)Cl, C···Cl**

distance (Å),interaction energy (kJ/mol)
3.33,-9
3.53,-22
3.73,-25
3.93,-23
4.13,-20
4.43,-15
4.73,-11
5.23,-7
5.73,-4
6.73,-2
7.73,-1
9.73,0

**[NH4+] and CCCC, H···C**

distance (Å),interaction energy (kJ/mol)
1.89,-22
2.09,-37
2.29,-40
2.49,-39
2.69,-35
2.99,-28
3.29,-22
3.79,-14
4.29,-10
5.29,-5
6.29,-3
8.29,-1